Reaction enthalpies from bond strengths (computed, gas phase, 298.15 K, bond dissociation enthalpies in kcal/mol, ±0.5 kcal/mol)

O=C(C=CCCO)CS + [H][H] -> O=CCS + C=CCCO; broken C-C in O=C(C=CCCO)CS 97.0, H-H in [H][H] 104.1; formed C-H in O=CCS 89.7, C-H in C=CCCO 111.3; ΔH 201.1 - 201.0 = 0.1 kcal/mol

OCc1nc(F)cs1 + C -> CC(O)c1nc(F)cs1 + [H][H]; broken C-H in OCc1nc(F)cs1 77.8, C-H in C 104.7; formed C-C in CC(O)c1nc(F)cs1 70.2, H-H in [H][H] 104.1; ΔH 182.5 - 174.3 = 8.2 kcal/mol